**Computed electron affinities of radicals (gas phase, 298.15 K, from a machine-learned potential, ±0.5 kcal/mol)**

radical                 anion                    electron affinity (kcal/mol)
CC#CCC(=O)[C](O)O       CC#CCC(=O)[C-](O)O       28.1
C=NC(=O)C[NH]           C=NC(=O)C[NH-]           31.9
C=NC(=O)[CH]N           C=NC(=O)[CH-]N           31.9
[CH2]C(=O)N(C)CCC       [CH2-]C(=O)N(C)CCC       36.5
N#C[C](F)CC(F)F         N#C[C-](F)CC(F)F         44.4
[NH]C(CO)C[N+](=O)[O-]  [NH-]C(CO)C[N+](=O)[O-]  48.3
CC#C[CH]C(=O)C(O)O      CC#C[CH-]C(=O)C(O)O      56.8
NC(C[O])C[N+](=O)[O-]   NC(C[O-])C[N+](=O)[O-]   61.9
CC#CCC(=O)C([O])O       CC#CCC(=O)C([O-])O       66.7
[C]#CCC1COCO1           [C-]#CCC1COCO1           72.6